## Bond strengths, calculated (isolated molecules, 298.15 K, some bonds left out, from a machine-learned potential, ±0.4 kcal/mol)

### CN(C)CC=S

bond: radicals formed; bond dissociation enthalpy (kcal/mol)
- C-H: [CH2]N(C)CC=S + [H] (hydrogen atom); 93.1
- C-H: CN(C)C[C]=S + [H] (hydrogen atom); 91.1
- C-N: [CH3] (methyl radical) + C[N]CC=S; 79.0
- C-C: [CH2]N(C)C + [CH]=S; 76.4
- C-H: CN(C)[CH]C=S + [H] (hydrogen atom); 65.3
- C-N: C[N]C + [CH2]C=S; 59.5

### COC(=O)C(=S)Cc1ccco1

- C-H: COC(=O)C(=S)Cc1[c]cco1 + [H] (hydrogen atom); 120.5
- C-H: COC(=O)C(=S)Cc1cc[c]o1 + [H] (hydrogen atom); 120.0
- C-H: COC(=O)C(=S)Cc1c[c]co1 + [H] (hydrogen atom); 119.9
- C-H: [CH2]OC(=O)C(=S)Cc1ccco1 + [H] (hydrogen atom); 99.5
- C-C: [CH2]C(=S)C(=O)OC + [c]1ccco1; 91.6
- C-C: CO[C]=O + S=[C]Cc1ccco1; 83.9
- C-O: C[O] (methoxy radical) + O=[C]C(=S)Cc1ccco1; 79.4
- C-H: COC(=O)C(=S)[CH]c1ccco1 + [H] (hydrogen atom); 72.9
- C-C: COC(=O)[C]=S + [CH2]c1ccco1; 67.1

### COC(=O)C(C)=S

- C-H: [CH2]OC(=O)C(C)=S + [H] (hydrogen atom); 99.1
- C-O: [CH3] (methyl radical) + CC(=S)C([O])=O; 83.5
- C-C: COC(=O)[C]=S + [CH3] (methyl radical); 83.4
- C-C: CO[C]=O + C[C]=S; 82.1
- C-H: [CH2]C(=S)C(=O)OC + [H] (hydrogen atom); 82.0

### COC(=O)CC(=S)C(=O)OC

- C-O: C[O] (methoxy radical) + COC(=O)C(=S)C[C]=O; 100.3
- C-H: [CH2]OC(=O)CC(=S)C(=O)OC + [H] (hydrogen atom); 99.9
- C-H: [CH2]OC(=O)C(=S)CC(=O)OC + [H] (hydrogen atom); 99.6
- C-O: [CH3] (methyl radical) + COC(=O)C(=S)CC([O])=O; 89.6
- C-C: COC(=O)C[C]=S + CO[C]=O; 84.8
- C-H: COC(=O)[CH]C(=S)C(=O)OC + [H] (hydrogen atom); 82.4
- C-C: [CH2]C(=O)OC + COC(=O)[C]=S; 78.4
- C-O: COC(=O)CC(=S)[C]=O + C[O] (methoxy radical); 78.3
- C-C: CO[C]=O + [CH2]C(=S)C(=O)OC; 73.0

### COC(=O)CC(=S)S

- C-H: [CH2]OC(=O)CC(=S)S + [H] (hydrogen atom); 100.0
- C-O: C[O] (methoxy radical) + O=[C]CC(=S)S; 99.9
- C-O: [CH3] (methyl radical) + [O]C(=O)CC(=S)S; 89.4
- C-H: COC(=O)[CH]C(=S)S + [H] (hydrogen atom); 83.0
- S-H: COC(=O)CC([S])=S + [H] (hydrogen atom); 79.1
- C-C: CO[C]=O + [CH2]C(=S)S; 77.3
- C-S: COC(=O)C[C]=S + [SH] (sulfanyl radical); 75.1
- C-C: [CH2]C(=O)OC + S=[C]S; 74.6

### COC(=O)CC=S

- C-O: C[O] (methoxy radical) + O=[C]CC=S; 100.1
- C-H: [CH2]OC(=O)CC=S + [H] (hydrogen atom); 99.8
- C-H: COC(=O)C[C]=S + [H] (hydrogen atom); 93.3
- C-O: [CH3] (methyl radical) + [O]C(=O)CC=S; 89.3
- C-C: [CH2]C(=O)OC + [CH]=S; 79.8
- C-H: COC(=O)[CH]C=S + [H] (hydrogen atom); 79.0
- C-C: CO[C]=O + [CH2]C=S; 72.5

### COC(=S)CBr

- C-H: [CH2]OC(=S)CBr + [H] (hydrogen atom); 99.4
- C-O: C[O] (methoxy radical) + S=[C]CBr; 96.2
- C-H: COC(=S)[CH]Br + [H] (hydrogen atom); 86.8
- C-C: CO[C]=S + [CH2]Br; 86.8
- C-O: [CH3] (methyl radical) + [O]C(=S)CBr; 62.0
- C-Br: [CH2]C(=S)OC + [Br] (bromine atom); 57.4

### COC(=S)CC(F)(F)F

- C-F: COC(=S)C[C](F)F + [F] (fluorine atom); 126.5
- C-H: [CH2]OC(=S)CC(F)(F)F + [H] (hydrogen atom); 99.6
- C-O: C[O] (methoxy radical) + FC(F)(F)C[C]=S; 95.0
- C-H: COC(=S)[CH]C(F)(F)F + [H] (hydrogen atom); 92.9
- C-C: CO[C]=S + [CH2]C(F)(F)F; 89.0
- C-C: [CH2]C(=S)OC + F[C](F)F; 86.8
- C-O: [CH3] (methyl radical) + [O]C(=S)CC(F)(F)F; 64.3